# Bonds broken and formed, calculated (gas phase, 298.15 K, bond dissociation enthalpies in kcal/mol, machine-learned potential, ±0.5 kcal/mol)

N#Cc1ccnc(S)n1 + hydrogen sulfide (S) → Sc1ccnc(S)n1 + hydrogen cyanide (C#N): ΔH 2.4 kcal/mol
  broken: C-C in N#Cc1ccnc(S)n1 123.4, S-H in hydrogen sulfide (S) 90.9
  formed: C-S in Sc1ccnc(S)n1 85.6, C-H in hydrogen cyanide (C#N) 126.3

CC(CO)N=[N+]=[N-] + water (O) → [N-]=[N+]=NC(O)CO + methane (C): ΔH 5.7 kcal/mol
  broken: C-C in CC(CO)N=[N+]=[N-] 83.9, O-H in water (O) 118.6
  formed: C-O in [N-]=[N+]=NC(O)CO 92.1, C-H in methane (C) 104.7